Conformers, computed (gas phase, atoms numbered as in the SMILES, hydrogens last, machine-learned potential, ±0.1 kcal/mol):

**CC[C@@H]1C[C@@H]1/N=C\c1ncc(NN)nc1[C@@](O)(F)c1nn[nH]n1**

conformer	shape	ΔE (kcal/mol)
1	C1-C2-C3-C4 151°; C4-C5-N6-C7 151°; N6-C7-C8-N9 60°; C10-C11-N12-N13 -165°; C11-N12-N13-H36 36°; hydrogen bond O17-H···N14 1.96 Å	0.00
2	C1-C2-C3-C4 152°; C4-C5-N6-C7 148°; N6-C7-C8-N9 59°; C10-C11-N12-N13 -166°; C11-N12-N13-H36 37°; hydrogen bond O17-H···N14 1.97 Å	0.97
3	C1-C2-C3-C4 -84°; C4-C5-N6-C7 147°; N6-C7-C8-N9 60°; C10-C11-N12-N13 -166°; C11-N12-N13-H36 35°; hydrogen bond O17-H···N14 1.97 Å	1.53
4	C1-C2-C3-C4 154°; C4-C5-N6-C7 65°; N6-C7-C8-N9 43°; C10-C11-N12-N13 -166°; C11-N12-N13-H36 36°; hydrogen bond O17-H···N14 1.93 Å	2.37
5	C1-C2-C3-C4 -85°; C4-C5-N6-C7 149°; N6-C7-C8-N9 69°; C10-C11-N12-N13 -168°; C11-N12-N13-H36 -84°; hydrogen bond O17-H···N20 2.22 Å	4.71

**CC(=O)[C@@]1(OC[C@@H]2CCCN[C@@H]3CCC[C@@H]3C2)CC[C@@H](O)C1**

conformer	shape	ΔE (kcal/mol)
1	C1-C2-C4-O5 -34°; C2-C4-O5-C6 -73°; C4-O5-C6-C7 174°; O5-C6-C7-C8 -60°; C19-C20-O21-H51 68°; hydrogen bond O21-H···O3 2.01 Å	0.00
2	C1-C2-C4-O5 -9°; C2-C4-O5-C6 179°; C4-O5-C6-C7 -161°; O5-C6-C7-C8 -57°; C19-C20-O21-H51 84°; hydrogen bond O21-H···O3 1.92 Å	1.59
3	C1-C2-C4-O5 31°; C2-C4-O5-C6 72°; C4-O5-C6-C7 -163°; O5-C6-C7-C8 -57°; C19-C20-O21-H51 44°; hydrogen bond O21-H···O3 2.10 Å	1.65
4	C1-C2-C4-O5 39°; C2-C4-O5-C6 72°; C4-O5-C6-C7 -171°; O5-C6-C7-C8 -173°; C19-C20-O21-H51 176°	3.95
5	C1-C2-C4-O5 59°; C2-C4-O5-C6 62°; C4-O5-C6-C7 178°; O5-C6-C7-C8 64°; C19-C20-O21-H51 -174°	3.99